Computed conformers of CSc1csc(/C=C\[C@@H]2CCS[C@H]2OC(F)(F)F)n1 (isolated molecules, atoms numbered as in the SMILES, hydrogens last, ±0.1 kcal/mol):

conformer: shape | energy above the lowest (kcal/mol)
1: C1-S2-C3-C4 -2°; S5-C6-C7-C8 174°; C7-C8-C9-C10 -162°; S12-C13-O14-C15 -91°; C13-O14-C15-F16 178° | 0.00
2: C1-S2-C3-C4 139°; S5-C6-C7-C8 176°; C7-C8-C9-C10 -131°; S12-C13-O14-C15 -91°; C13-O14-C15-F16 55° | 1.04
3: C1-S2-C3-C4 158°; S5-C6-C7-C8 180°; C7-C8-C9-C10 -130°; S12-C13-O14-C15 -91°; C13-O14-C15-F16 54° | 1.12
4: C1-S2-C3-C4 -135°; S5-C6-C7-C8 -177°; C7-C8-C9-C10 65°; S12-C13-O14-C15 -93°; C13-O14-C15-F16 55° | 1.57
5: C1-S2-C3-C4 149°; S5-C6-C7-C8 175°; C7-C8-C9-C10 68°; S12-C13-O14-C15 -92°; C13-O14-C15-F16 56° | 1.77